Computed geometry and vibrations (isolated molecules, Å, at the energy minimum):

COC(=O)COCOCc1ccc(C#N)cc1, C12H13NO4

Vibrational wavenumbers, cm⁻¹: 10, 32, 35, 56, 73, 115, 129, 160, 162, 166, 176, 247, 269, 301, 334, 349, 404, 409, 421, 460, 507, 549, 564, 587, 636, 655, 718, 737, 760, 838, 857, 872, 914, 962, 976, 987, 993, 1017, 1022, 1043, 1065, 1109, 1131, 1166, 1187, 1198, 1201, 1219, 1219, 1249, 1256, 1257, 1308, 1321, 1341, 1350, 1413, 1424, 1440, 1450, 1478, 1482, 1497, 1508, 1515, 1521, 1551, 1616, 1663, 1808, 2280, 3009, 3034, 3047, 3065, 3097, 3107, 3109, 3148, 3184, 3190, 3198, 3210, 3212
Zero-point energy: 624.1 kJ/mol
Entropy at 298.15 K (vibrations below 60 cm^-1 counted as 60): 543.6 J/(mol K)
Rotational constants (GHz): 0.846, 0.262, 0.219

30
COC(=O)COCOCc1ccc(C#N)cc1 C12H13NO4
H -0.1863 2.0782 0.1207
H -1.9852 0.5776 0.0148
C -0.3823 0.3887 1.4212
H -2.1053 -2.9584 -0.7524
H 1.5252 1.1533 -3.2402
O -1.3074 -1.3770 0.1495
C 0.2353 1.5499 0.9641
C 1.3953 2.0158 1.5700
H -3.3077 -1.8561 0.0079
H -1.9566 -1.1872 -3.6668
C -0.5130 -0.2651 -2.4284
H 1.8435 0.5529 -1.6011
O -0.7403 0.8443 -2.0221
C 3.1515 1.7801 3.2603
H 2.6449 -0.2181 -2.9987
C -1.5576 -1.3399 -2.6644
H -1.0785 -2.3201 -2.6237
H 1.7736 -0.3992 3.9284
H 1.8756 2.9184 1.2211
C -1.6268 -0.1266 0.7641
C -2.3785 -1.9188 -0.5605
H -2.4127 -0.2938 1.5084
H -0.2998 -1.2142 2.8444
C 1.7445 0.2703 -2.6462
N 4.1242 2.1598 3.7618
C 1.9487 1.3081 2.6366
O -2.6367 -1.2538 -1.7684
C 0.1769 -0.3096 2.4923
C 1.3378 0.1396 3.1000
O 0.6979 -0.6992 -2.7924

O=C(O[C@H](F)C(=O)O)c1c2cc(O)ccc2nc2nn[nH]c12, C12H7FN4O5

Vibrational wavenumbers, cm⁻¹: 30, 47, 57, 68, 75, 88, 131, 153, 168, 218, 227, 250, 296, 317, 337, 338, 349, 396, 413, 429, 452, 458, 507, 515, 564, 582, 595, 616, 632, 641, 666, 752, 757, 761, 771, 773, 804, 811, 823, 838, 895, 899, 961, 976, 983, 998, 1007, 1047, 1109, 1139, 1153, 1173, 1186, 1205, 1222, 1259, 1275, 1321, 1325, 1338, 1359, 1382, 1400, 1426, 1454, 1458, 1471, 1532, 1551, 1616, 1654, 1685, 1807, 1824, 3110, 3173, 3216, 3245, 3549, 3764, 3844
Zero-point energy: 512.6 kJ/mol
Entropy at 298.15 K (vibrations below 60 cm^-1 counted as 60): 564.6 J/(mol K)
Rotational constants (GHz): 0.474, 0.191, 0.139

29
O=C(O[C@H](F)C(=O)O)c1c2cc(O)ccc2nc2nn[nH]c12 C12H7FN4O5
C -0.9012 1.5320 3.2889
H 3.1949 -0.0694 -5.4392
C 0.8297 0.7849 -0.6576
F 1.3079 2.1591 -3.3314
O 1.7679 -1.0782 -3.9246
C -1.7550 0.5683 3.8835
O 0.8994 0.4082 -1.9797
C -0.0874 -0.1262 0.0436
O 3.0168 0.5929 -4.7584
C -2.0344 -0.5867 3.2194
H -2.1789 0.7591 4.8613
N -0.8389 -3.1957 -1.6973
N -1.5026 -3.3555 -0.6126
C -1.4837 -0.8436 1.9336
C -0.6148 0.1386 1.3362
H -2.6809 -1.3431 3.6388
C -0.3421 1.3287 2.0557
C -1.3121 -2.2265 0.1678
C -0.4652 -1.3347 -0.5316
N -0.2040 -1.9910 -1.6847
O -0.6117 2.6917 3.9333
H 2.7164 1.3351 -2.1896
C 2.1854 0.0477 -3.8765
H -1.0692 2.7107 4.7764
O 1.4657 1.7009 -0.2198
C 1.8414 1.0414 -2.7676
N -1.8231 -2.0154 1.3593
H 0.3703 -1.7139 -2.4698
H 0.3094 2.0806 1.6427

CN(C)c1ccc([SiH3])s1, C6H11NSSi

Vibrational wavenumbers, cm⁻¹: 54, 73, 86, 131, 182, 202, 204, 272, 310, 341, 430, 446, 512, 573, 597, 648, 686, 708, 756, 775, 890, 939, 949, 949, 981, 1015, 1083, 1109, 1126, 1162, 1171, 1232, 1272, 1345, 1376, 1449, 1465, 1496, 1499, 1502, 1514, 1528, 1579, 2243, 2249, 2257, 2985, 2990, 3095, 3097, 3136, 3142, 3199, 3235
Zero-point energy: 408.2 kJ/mol
Entropy at 298.15 K (vibrations below 60 cm^-1 counted as 60): 430.4 J/(mol K)
Rotational constants (GHz): 3.183, 0.656, 0.554

20
CN(C)c1ccc([SiH3])s1 C6H11NSSi
H -0.3956 -2.2368 -1.7085
C 0.0842 1.3192 0.1349
C -1.1751 -1.5046 -1.9088
C 1.1714 -0.0727 1.6853
C -0.0764 0.1032 -0.4895
H -1.4805 -1.6153 -2.9463
C -1.4959 0.8916 -2.2407
H -2.0313 -1.7191 -1.2586
H 3.3401 -1.2889 2.8756
H 1.0280 2.0550 1.9839
H -1.8420 0.6021 -3.2296
N -0.6546 -0.1649 -1.7159
H -2.3649 1.0874 -1.6008
H 1.2576 -1.5479 4.0072
H -0.2853 2.2516 -0.2594
H 2.3465 0.6022 3.9913
Si 2.0686 -0.6129 3.2017
H -0.9209 1.8096 -2.3368
S 0.6271 -1.1651 0.4599
C 0.7990 1.2064 1.3551

O=C(/C=C/[N+](=O)[O-])CO, C4H5NO4

Vibrational wavenumbers, cm⁻¹: 38, 84, 108, 131, 181, 268, 288, 376, 387, 523, 553, 685, 696, 769, 884, 917, 983, 993, 1017, 1089, 1161, 1258, 1259, 1295, 1336, 1385, 1459, 1488, 1596, 1691, 1763, 2999, 3028, 3206, 3257, 3735
Zero-point energy: 256.5 kJ/mol
Entropy at 298.15 K (vibrations below 60 cm^-1 counted as 60): 396.4 J/(mol K)
Rotational constants (GHz): 5.626, 0.662, 0.594

14
O=C(/C=C/[N+](=O)[O-])CO C4H5NO4
H -0.0445 -0.2305 -1.4389
H -2.0495 -0.1997 0.9077
O 0.3298 0.3751 1.8043
O -2.2584 -0.7447 -2.2586
C -1.6360 -0.2861 -0.0833
H 2.3443 0.7262 2.0441
O 2.9064 0.6819 1.2597
C 0.6344 0.2205 0.6404
H 2.3690 -0.5679 -0.2862
C 2.0650 0.3690 0.1953
H 2.0981 1.1477 -0.5760
O -3.7730 -0.7518 -0.6974
C -0.3602 -0.1192 -0.4107
N -2.6254 -0.6205 -1.1003

O=C(/C=C\[N+](=O)[O-])CO, C4H5NO4

Vibrational wavenumbers, cm⁻¹: 39, 75, 104, 183, 193, 300, 316, 364, 460, 475, 596, 625, 697, 794, 819, 854, 948, 966, 1028, 1105, 1163, 1199, 1268, 1313, 1369, 1398, 1457, 1489, 1597, 1698, 1768, 3002, 3065, 3182, 3259, 3737
Zero-point energy: 256.6 kJ/mol
Entropy at 298.15 K (vibrations below 60 cm^-1 counted as 60): 391.7 J/(mol K)
Rotational constants (GHz): 3.429, 0.995, 0.899

14
O=C(/C=C\[N+](=O)[O-])CO C4H5NO4
H 0.1862 1.8973 -2.1587
N -0.6075 -0.0599 -2.0721
C -0.0570 1.1313 -1.4424
H 1.6769 -0.3842 1.4962
H -0.5760 -1.3818 2.4952
C -0.2667 0.1945 0.9028
O 0.2930 -1.7149 2.2368
O -0.6918 -0.0317 -3.2905
H 0.4964 2.1490 0.2625
H 0.9354 -1.4489 0.2977
O -0.9414 -0.9936 -1.3557
O -1.2852 0.3037 1.5445
C 0.0955 1.2218 -0.1276
C 0.7423 -0.8826 1.2115

O=[N+]([O-])[C@]12CCCC[C@H]1CS2, C7H11NO2S

Vibrational wavenumbers, cm⁻¹: 47, 110, 155, 175, 216, 282, 308, 345, 375, 437, 465, 475, 551, 641, 700, 741, 790, 809, 851, 872, 894, 943, 946, 966, 1009, 1036, 1061, 1067, 1105, 1160, 1172, 1202, 1213, 1253, 1281, 1307, 1329, 1354, 1374, 1379, 1389, 1401, 1402, 1485, 1487, 1493, 1499, 1509, 1599, 3022, 3038, 3039, 3054, 3074, 3082, 3090, 3093, 3094, 3108, 3151
Zero-point energy: 475.5 kJ/mol
Entropy at 298.15 K (vibrations below 60 cm^-1 counted as 60): 406.9 J/(mol K)
Rotational constants (GHz): 1.268, 1.031, 0.783

22
O=[N+]([O-])[C@]12CCCC[C@H]1CS2 C7H11NO2S
C -0.3582 0.8289 -1.5420
H -2.1686 -0.1356 0.3543
C -0.2046 -0.6312 0.9988
S 2.1597 -0.3895 1.4595
C -1.0277 -0.5352 -1.4098
O 1.3635 2.5717 1.5926
C -1.3772 -0.8219 0.0475
H -0.5702 -0.4791 2.0132
H 1.5233 1.7498 -0.8866
C 0.9144 -1.6852 1.0640
H 1.5990 0.0263 -1.1985
C 0.7704 0.5128 0.6928
H -0.1729 1.0677 -2.5892
H 0.8071 -2.4454 1.8310
O -0.7315 2.0034 1.6667
H -1.0166 1.6057 -1.1449
H -0.3509 -1.3015 -1.7997
N 0.4419 1.8006 1.3897
H -1.9337 -0.5795 -2.0139
C 0.9681 0.8170 -0.7901
H 1.1339 -2.1452 0.1020
H -1.7692 -1.8346 0.1625